# Reaction enthalpies from bond strengths (computed, gas phase, 298.15 K, bond dissociation enthalpies in kJ/mol, ±1.9 kJ/mol)

C#CCC(=O)CC + ammonia (N) -> C#CCC(N)=O + ethane (CC): ΔH -42.3 kJ/mol
  broken: C-C in C#CCC(=O)CC 356.3, N-H in ammonia (N) 448.6
  formed: C-N in C#CCC(N)=O 424.4, C-H in ethane (CC) 422.8